**Calculated electron affinities of radicals (isolated molecules, 298.15 K, machine-learned potential, ±0.5 kcal/mol)**

radical,anion,electron affinity (kcal/mol)
COC([O])CNC(C)=O,COC([O-])CNC(C)=O,64.4
COC(O)C[N]C(C)=O,COC(O)C[N-]C(C)=O,73.0
[CH2]C(=O)NCC(O)OC,[CH2-]C(=O)NCC(O)OC,47.5
CC([O])CF,CC([O-])CF,52.1
C=NOC(=O)[CH]Br,C=NOC(=O)[CH-]Br,51.7
[CH2]S(=O)C=CCCC,[CH2-]S(=O)C=CCCC,42.4